Conformers (computed, gas phase, atoms numbered as in the SMILES, hydrogens last, ±0.4 kJ/mol)

C=CCC/C(=N\CCC#N)OC

conformer: shape | ΔE (kJ/mol)
- 1: C1-C2-C3-C4 116°; C2-C3-C4-C5 63°; C3-C4-C5-N6 -102°; C5-N6-C7-C8 -106°; N6-C7-C8-C9 66° | 0.00
- 2: C1-C2-C3-C4 -112°; C2-C3-C4-C5 66°; C3-C4-C5-N6 -109°; C5-N6-C7-C8 -105°; N6-C7-C8-C9 67° | 0.26
- 3: C1-C2-C3-C4 -104°; C2-C3-C4-C5 67°; C3-C4-C5-N6 -106°; C5-N6-C7-C8 155°; N6-C7-C8-C9 -64° | 1.13
- 4: C1-C2-C3-C4 119°; C2-C3-C4-C5 -180°; C3-C4-C5-N6 -85°; C5-N6-C7-C8 -111°; N6-C7-C8-C9 67° | 1.77
- 5: C1-C2-C3-C4 117°; C2-C3-C4-C5 177°; C3-C4-C5-N6 90°; C5-N6-C7-C8 106°; N6-C7-C8-C9 175° | 4.70

CC(=O)c1cccc(NCC(C)C)c1

- 1: C1-C2-C4-C5 1°; C7-C8-N9-C10 23°; C8-N9-C10-C11 64°; N9-C10-C11-C12 60° | 0.00
- 2: C1-C2-C4-C5 -2°; C7-C8-N9-C10 165°; C8-N9-C10-C11 89°; N9-C10-C11-C12 -172° | 0.18
- 3: C1-C2-C4-C5 2°; C7-C8-N9-C10 165°; C8-N9-C10-C11 -178°; N9-C10-C11-C12 -63° | 0.53
- 4: C1-C2-C4-C5 3°; C7-C8-N9-C10 19°; C8-N9-C10-C11 177°; N9-C10-C11-C12 63° | 1.26
- 5: C1-C2-C4-C5 176°; C7-C8-N9-C10 -161°; C8-N9-C10-C11 64°; N9-C10-C11-C12 61° | 2.20

Cc1ccc(/C(Cc2ccc(Cl)cc2)=N/O)cc1

- 1: C4-C5-C6-C7 -17°; C5-C6-C7-C8 83°; C6-C7-C8-C9 -138°; C6-N15-O16-H30 -179° | 0.00
- 2: C4-C5-C6-C7 163°; C5-C6-C7-C8 84°; C6-C7-C8-C9 -142°; C6-N15-O16-H30 -178° | 0.06
- 3: C4-C5-C6-C7 -16°; C5-C6-C7-C8 84°; C6-C7-C8-C9 -143°; C6-N15-O16-H30 -178° | 0.08
- 4: C4-C5-C6-C7 161°; C5-C6-C7-C8 84°; C6-C7-C8-C9 39°; C6-N15-O16-H30 -178° | 0.25

Cc1ccc(/C(Cc2ccc(Cl)cc2)=N\O)cc1

- 1: C4-C5-C6-C7 -127°; C5-C6-C7-C8 64°; C6-C7-C8-C9 67°; C6-N15-O16-H30 177° | 0.00
- 2: C4-C5-C6-C7 124°; C5-C6-C7-C8 -65°; C6-C7-C8-C9 100°; C6-N15-O16-H30 -177° | 0.00
- 3: C4-C5-C6-C7 55°; C5-C6-C7-C8 66°; C6-C7-C8-C9 74°; C6-N15-O16-H30 177° | 0.00
- 4: C4-C5-C6-C7 55°; C5-C6-C7-C8 65°; C6-C7-C8-C9 -96°; C6-N15-O16-H30 177° | 0.16
- 5: C4-C5-C6-C7 131°; C5-C6-C7-C8 -62°; C6-C7-C8-C9 119°; C6-N15-O16-H30 -176° | 0.24

CN(c1ccccc1)[C@@H]1CCCC[C@@H]2CCC[C@@]2(NO)C1

- 1: C1-N2-C3-C4 -2°; C1-N2-C9-C10 -92°; C17-C18-N19-O20 172°; C18-N19-O20-H47 126° | 0.00
- 2: C1-N2-C3-C4 12°; C1-N2-C9-C10 66°; C17-C18-N19-O20 -172°; C18-N19-O20-H47 -128° | 3.54
- 3: C1-N2-C3-C4 -168°; C1-N2-C9-C10 80°; C17-C18-N19-O20 172°; C18-N19-O20-H47 128° | 4.80
- 4: C1-N2-C3-C4 171°; C1-N2-C9-C10 61°; C17-C18-N19-O20 73°; C18-N19-O20-H47 -125° | 7.72
- 5: C1-N2-C3-C4 89°; C1-N2-C9-C10 -46°; C17-C18-N19-O20 -178°; C18-N19-O20-H47 -59° | 13.72

CN(c1ccccc1)[C@@H]1CCCC[C@@H]2CCC[C@]2(NO)C1

- 1: C1-N2-C3-C4 1°; C1-N2-C9-C10 63°; C17-C18-N19-O20 -53°; C18-N19-O20-H47 -118° | 0.00
- 2: C1-N2-C3-C4 172°; C1-N2-C9-C10 55°; C17-C18-N19-O20 -61°; C18-N19-O20-H47 -91° | 2.18
- 3: C1-N2-C3-C4 4°; C1-N2-C9-C10 65°; C17-C18-N19-O20 -54°; C18-N19-O20-H47 -111° | 3.72
- 4: C1-N2-C3-C4 175°; C1-N2-C9-C10 61°; C17-C18-N19-O20 -54°; C18-N19-O20-H47 -116° | 9.74
- 5: C1-N2-C3-C4 20°; C1-N2-C9-C10 70°; C17-C18-N19-O20 -53°; C18-N19-O20-H47 -120° | 11.36